Reaction enthalpies from bond strengths, computed (gas phase, 298.15 K, bond dissociation enthalpies in kJ/mol, ±1.9 kJ/mol)

CSC(C)(C)C + hydrogen, [H][H] → CSC(C)C + methane, C; broken C-C in CSC(C)(C)C 345.9, H-H in hydrogen, [H][H] 435.4; formed C-H in CSC(C)C 386.3, C-H in methane, C 438.0; ΔH 781.3 - 824.3 = -43.0 kJ/mol

CC(=O)OC1=CCC1 + hydrogen fluoride, F → FC1=CCC1 + acetic acid, CC(=O)O; broken C-O in CC(=O)OC1=CCC1 432.1, F-H in hydrogen fluoride, F 570.3; formed C-F in FC1=CCC1 534.6, O-H in acetic acid, CC(=O)O 457.3; ΔH 1002.4 - 991.9 = 10.5 kJ/mol

COOC=CCCl + hydrogen, [H][H] → CC=COOC + hydrogen chloride, Cl; broken C-Cl in COOC=CCCl 289.8, H-H in hydrogen, [H][H] 435.4; formed C-H in CC=COOC 360.2, Cl-H in hydrogen chloride, Cl 431.1; ΔH 725.2 - 791.3 = -66.1 kJ/mol

N#Cc1coc(CO)n1 + chlorine, ClCl → N#Cc1coc(Cl)n1 + OCCl; broken C-C in N#Cc1coc(CO)n1 457.9, Cl-Cl in chlorine, ClCl 242.0; formed C-Cl in N#Cc1coc(Cl)n1 417.3, C-Cl in OCCl 348.1; ΔH 699.9 - 765.4 = -65.5 kJ/mol